## Calculated deprotonation enthalpies of COC(=O)c1n[nH]c(OCC(C#N)CCO)n1 (isolated molecules, 298.15 K, machine-learned potential, ±0.6 kcal/mol)

ion formed: atom | deprotonation enthalpy (kcal/mol)
COC(=O)c1n[n-]c(OCC(C#N)CCO)n1: N | 322.3
COC(=O)c1n[nH]c(OCC(C#N)CC[O-])n1: O | 359.2